Bonds broken and formed (computed, isolated molecules, 298.15 K, bond dissociation enthalpies in kcal/mol, ±0.5 kcal/mol)

C#CCCOCOC + bromine (BrBr) → bromoacetylene (C#CBr) + COCOCCBr; broken C-C in C#CCCOCOC 125.6, Br-Br in bromine (BrBr) 46.0; formed C-Br in bromoacetylene (C#CBr) 95.3, C-Br in COCOCCBr 71.2; ΔH 171.6 - 166.5 = 5.1 kcal/mol

C#CCOCC(=O)OC + methane (C) → CCOCC(=O)OC + acetylene (C#C); broken C-C in C#CCOCC(=O)OC 119.6, C-H in methane (C) 104.7; formed C-C in CCOCC(=O)OC 88.5, C-H in acetylene (C#C) 133.2; ΔH 224.3 - 221.7 = 2.6 kcal/mol

C#CCOCC(C)C + water (O) → C#CCOCC(C)O + methane (C); broken C-C in C#CCOCC(C)C 89.7, O-H in water (O) 118.6; formed C-O in C#CCOCC(C)O 98.0, C-H in methane (C) 104.7; ΔH 208.3 - 202.7 = 5.6 kcal/mol